# Conformers, calculated (gas phase, atoms numbered as in the SMILES, hydrogens last, ±0.1 kcal/mol)

## NC(=O)C[C@@H](CO)c1ccccc1

{"conformer": "1", "shape": "H14-N1-C2-O3 -170°; N1-C2-C4-C5 -113°; C2-C4-C5-C6 -54°; C4-C5-C6-O7 -43°; C5-C6-O7-H21 80°; hydrogen bond O7-H···O3 2.03 Å", "delta_e_kcal_per_mol": 0.00}
{"conformer": "2", "shape": "H14-N1-C2-O3 -176°; N1-C2-C4-C5 102°; C2-C4-C5-C6 52°; C4-C5-C6-O7 44°; C5-C6-O7-H21 -79°; hydrogen bond O7-H···O3 1.98 Å", "delta_e_kcal_per_mol": 0.34}
{"conformer": "3", "shape": "H14-N1-C2-O3 3°; N1-C2-C4-C5 105°; C2-C4-C5-C6 66°; C4-C5-C6-O7 -75°; C5-C6-O7-H21 68°; hydrogen bond O7-H···O3 1.88 Å", "delta_e_kcal_per_mol": 1.41}
{"conformer": "4", "shape": "H14-N1-C2-O3 165°; N1-C2-C4-C5 120°; C2-C4-C5-C6 173°; C4-C5-C6-O7 -179°; C5-C6-O7-H21 -57°", "delta_e_kcal_per_mol": 1.91}
{"conformer": "5", "shape": "H14-N1-C2-O3 169°; N1-C2-C4-C5 135°; C2-C4-C5-C6 167°; C4-C5-C6-O7 -59°; C5-C6-O7-H21 -64°", "delta_e_kcal_per_mol": 2.22}

## CS[C@@H]1CCC(=O)[C@H](C(=O)O)C1

{"conformer": "1", "shape": "C1-S2-C3-C4 -173°; C6-C8-C9-O10 178°; C8-C9-O11-H22 0°; hydrogen bond O11-H···O7 1.71 Å", "delta_e_kcal_per_mol": 0.00}
{"conformer": "2", "shape": "C1-S2-C3-C4 -67°; C6-C8-C9-O10 178°; C8-C9-O11-H22 1°; hydrogen bond O11-H···O7 1.71 Å", "delta_e_kcal_per_mol": 0.66}
{"conformer": "3", "shape": "C1-S2-C3-C4 -170°; C6-C8-C9-O10 -100°; C8-C9-O11-H22 -176°", "delta_e_kcal_per_mol": 0.88}
{"conformer": "4", "shape": "C1-S2-C3-C4 68°; C6-C8-C9-O10 177°; C8-C9-O11-H22 2°; hydrogen bond O11-H···O7 1.71 Å", "delta_e_kcal_per_mol": 0.99}

## CN(C)COc1cccnc1

{"conformer": "1", "shape": "C1-N2-C4-O5 65°; N2-C4-O5-C6 -180°; C4-O5-C6-C7 180°", "delta_e_kcal_per_mol": 0.00}
{"conformer": "2", "shape": "C1-N2-C4-O5 64°; N2-C4-O5-C6 180°; C4-O5-C6-C7 0°", "delta_e_kcal_per_mol": 0.02}
{"conformer": "3", "shape": "C1-N2-C4-O5 -173°; N2-C4-O5-C6 75°; C4-O5-C6-C7 -10°", "delta_e_kcal_per_mol": 1.15}
{"conformer": "4", "shape": "C1-N2-C4-O5 -170°; N2-C4-O5-C6 75°; C4-O5-C6-C7 172°", "delta_e_kcal_per_mol": 1.33}

## Nc1nc2c([nH]1)[C@@H](S)CCCC2

{"conformer": "1", "shape": "H13-N1-C2-N3 129°; C5-C7-S8-H17 68°", "delta_e_kcal_per_mol": 0.00}
{"conformer": "2", "shape": "H13-N1-C2-N3 127°; C5-C7-S8-H17 47°", "delta_e_kcal_per_mol": 0.73}
{"conformer": "3", "shape": "H13-N1-C2-N3 132°; C5-C7-S8-H17 -154°", "delta_e_kcal_per_mol": 1.30}
{"conformer": "4", "shape": "H13-N1-C2-N3 127°; C5-C7-S8-H17 -77°", "delta_e_kcal_per_mol": 1.43}
{"conformer": "5", "shape": "H13-N1-C2-N3 130°; C5-C7-S8-H17 -90°", "delta_e_kcal_per_mol": 3.25}